Binding of pairs of molecules, computed (isolated molecules, best geometry found, against the relaxed molecules far apart, ±0.1 kcal/mol):

| pair | interaction energy (kcal/mol) | closest contact |
| --- | --- | --- |
| chloride, [Cl-] with 2-hydroxypyridine, Oc1ccccn1 | -16.4 | Cl···H 1.92 Å |